Calculated geometry (isolated molecules, Å, at the energy minimum)

CNc1cnc(C(=O)c2ccncn2)cc1N, C11H11N5O:

28
CNc1cnc(C(=O)c2ccncn2)cc1N C11H11N5O
N 1.3136 1.0353 -2.4722
H -0.9644 -3.2814 2.3338
N -1.5756 -2.5757 1.9487
H 1.3930 -1.3089 3.7950
N 1.0275 2.5804 -4.2699
C 0.5852 0.5602 0.4043
C 1.2452 1.3683 -3.7598
H -3.0620 -3.9946 1.6964
C -2.6649 -3.1322 1.1688
C 1.0177 -0.0265 1.5917
C 0.9812 3.3529 -2.0149
H -2.1019 -1.1102 -0.2844
H 0.7214 4.5577 -3.7826
C 1.3334 1.7196 -0.1456
H -0.1165 -2.0065 3.8596
H -3.4628 -2.3979 1.0751
C -1.2132 -0.8256 0.2614
H -2.3586 -3.4406 0.1647
N -0.5138 0.1898 -0.2506
C -0.8515 -1.5132 1.4186
H 1.8983 0.3596 2.0870
C 0.2930 -1.0793 2.1176
N 0.6671 -1.7677 3.2688
H 0.9012 4.1550 -1.2974
H 1.3763 0.5636 -4.4706
C 1.1764 2.0411 -1.6062
C 0.8953 3.5679 -3.3811
O 2.0592 2.4090 0.5438

Rotational constants (GHz): 1.066, 0.246, 0.211

Sc1ccc(Br)nc1, C5H4BrNS:

12
Sc1ccc(Br)nc1 C5H4BrNS
C -0.5509 -0.2974 1.4162
S -1.1246 -0.0444 -2.5456
N 1.5357 0.3765 0.4508
C -1.1398 -0.3277 0.1643
H -0.0345 0.3189 -3.2284
H -2.1802 -0.6030 0.0581
H 1.5950 0.6067 -1.5896
C 0.9588 0.3451 -0.7534
H -1.1064 -0.5432 2.3076
C 0.7916 0.0623 1.4901
C -0.3744 -0.0006 -0.9558
Br 1.6296 0.1068 3.1857

Rotational constants (GHz): 5.802, 0.461, 0.427

C[Si](C)(C)OB(O)N1CCCC1, C7H18BNO2Si:

30
C[Si](C)(C)OB(O)N1CCCC1 C7H18BNO2Si
B -0.2251 0.4381 0.4633
C 0.7664 -0.3573 -3.4929
H 1.5193 -1.9948 3.1756
H 0.7842 0.0897 -4.4881
C -0.5626 -1.5896 3.5645
H 0.1822 0.4369 3.4070
C 0.3352 -1.8558 1.3780
H -0.4074 -2.4810 0.8741
H -2.2464 0.6158 -2.6917
H 1.3834 2.8577 -3.0473
H 0.4901 -3.4068 2.9145
C -0.5444 -0.2125 2.9061
H -1.5618 1.9559 -3.6113
N -0.1518 -0.4835 1.5264
Si 0.1687 0.8645 -2.2265
O 0.1478 0.0484 -0.7913
C -1.5464 1.4511 -2.6439
H -0.8896 1.9428 1.5469
C 0.5444 -2.3249 2.8138
H -1.9032 2.1504 -1.8878
H 1.0121 2.9937 -1.3249
H 1.7750 -0.7003 -3.2604
H 2.3469 1.9710 -1.8656
H -1.5214 -2.0750 3.3773
H -1.5216 0.2734 2.9564
H 0.1144 -1.2308 -3.5286
O -0.6656 1.7385 0.6397
H -0.4063 -1.5415 4.6399
C 1.3373 2.3068 -2.1065
H 1.2462 -1.8810 0.7834

Rotational constants (GHz): 1.641, 0.400, 0.362

C[Si](C)(C)[C@@H]1C[C@@H](CN[C@H]2COCCSC2)[C@@H]2CCOC[C@@H]2O1, C17H33NO3SSi:

56
C[Si](C)(C)[C@@H]1C[C@@H](CN[C@H]2COCCSC2)[C@@H]2CCOC[C@@H]2O1 C17H33NO3SSi
C 0.2560 -1.2016 -0.6757
H 3.3461 -3.2011 2.8468
H -0.4335 4.8040 -2.7024
C -0.7320 5.9953 -0.9261
H 1.1381 3.3491 -2.7624
H 2.1650 1.4833 -1.4289
H -3.3801 -2.8138 1.7599
H -0.8168 2.4285 0.2363
N 1.3143 1.5881 -0.8875
H -4.6648 -2.6886 0.5529
C 2.6097 -3.7015 2.2015
H 2.5795 -0.9858 1.8638
C 1.5879 3.7681 -1.8533
H 1.5652 3.3766 0.2485
Si -2.4500 -2.1475 -0.4220
C 0.8620 -2.6168 3.3027
H -1.3160 -3.8312 -1.8537
H 0.4573 -2.1642 -1.1516
C 2.4024 -2.8986 0.9307
C -0.4508 3.1940 -0.4488
C -3.7455 -2.2272 0.9166
C 1.4394 0.7967 0.3299
H -2.2841 -1.0090 -2.6257
O -0.4952 -2.2242 1.3986
H 2.9701 -4.7048 1.9850
H -0.9856 3.0486 -1.3879
H -2.9256 -4.3766 -1.3890
H -3.9499 -1.4583 -2.2684
H -3.2347 -0.0477 -1.4921
H 0.5645 0.9932 0.9521
O 1.3941 -3.8619 2.9071
H 0.2868 -0.7112 2.5494
H -0.0326 -0.4989 -1.4586
H -1.7179 6.3097 -1.2698
H 3.3516 -2.7914 0.4000
H 1.7139 -3.4440 0.2841
H -0.2518 6.8441 -0.4421
H 2.3708 -0.8196 -0.6858
C -2.0330 -3.8604 -1.0320
C 0.0831 5.5828 -2.1356
H 1.5540 -2.1144 3.9930
S -0.9296 4.7314 0.3647
C -0.8889 -1.3722 0.3152
C 0.5872 -1.6860 2.1370
C 1.0534 3.0049 -0.6492
H 2.6678 3.6234 -1.9123
H -0.0681 -2.8299 3.8253
C 1.5302 -0.6923 0.0077
C -3.0305 -1.0647 -1.8320
H -1.1576 -0.3861 0.7314
H 0.1782 6.4544 -2.7863
O 1.3901 5.1620 -1.8059
H -1.5986 -4.4512 -0.2246
C 1.8337 -1.5205 1.2622
H -3.9943 -1.2297 1.2825
H 2.3151 1.0947 0.9250

Rotational constants (GHz): 0.313, 0.110, 0.094